**Heats of reaction, calculated (gas phase, 298.15 K, machine-learned potential, ±0.8 kcal/mol)**

reaction                                                                        type                                             ΔH (kcal/mol)  ΔG (kcal/mol)
CCc1ccc2ccc(OC)cc2n1 + C -> CC + COc1ccc2ccc(C)nc2c1                            exchange of groups with methane                  2.5            1.2
CCc1ccc2ccc(OC)cc2n1 + O[N+](=O)[O-] -> CCc1cc([N+](=O)[O-])c2ccc(OC)cc2n1 + O  nitration of the aromatic ring with nitric acid  -26.1          -24.8
CCc1ccc2ccc(OC)cc2n1 + ClCl -> CCc1nc2cc(OC)ccc2cc1Cl + Cl                      chlorination of the aromatic ring                -28.9          -28.1
CCc1ccc2ccc(OC)cc2n1 + ClCl -> CCc1cc(Cl)c2ccc(OC)cc2n1 + Cl                    chlorination of the aromatic ring                -29.8          -29.2